# Isomers (computed, gas phase, 298.15 K)

## C8H18N2O3S (±3 kJ/mol)

isomer,enthalpy above the lowest of these (kJ/mol)
CC(=O)NCNS(=O)(=O)CC(C)(C)C,0.0
CC(=O)N[C@H](CCN)CCS(C)(=O)=O,21.2
CCO[C@H]1CC[C@H](S(N)(=O)=O)C[C@@H]1N,58.2
CS(=O)(=O)COCC[C@H]1C[C@@H](CN)N1,231.9

## C14H14N6O3 (±1.4 kJ/mol)

isomer,enthalpy above the lowest of these (kJ/mol)
CNc1nncc(/N=C/c2ccccc2[N+](=O)[O-])c1NC(C)=O,0.0
CNc1nncc(/N=C\c2ccccc2[N+](=O)[O-])c1NC(C)=O,7.3

## C8H16BN3O3 (±1 kJ/mol)

isomer,enthalpy above the lowest of these (kJ/mol)
N#C[C@]1(NB(O)O)CCCC[C@H]1CNO,0.0
N#C[C@]1(NB(O)O)CCCC[C@@H]1CNO,7.2

## C9H15BO3 (±1 kJ/mol)

isomer,enthalpy above the lowest of these (kJ/mol)
CC(=O)C[C@H]1C=CCC[C@H]1B(O)O,0.0
CC(=O)C[C@H]1C=CCC[C@@H]1B(O)O,4.2

## C3H5NO3 (±1.4 kJ/mol)

isomer,enthalpy above the lowest of these (kJ/mol)
C/C(O)=C/[N+](=O)[O-],0.0
C/C(=C/O)[N+](=O)[O-],15.0
O=[N+]([O-])C/C=C\O,42.6
C=C(O)C[N+](=O)[O-],43.2
O=NO/C=C/CO,71.7

## C6H7NO6 (±1 kJ/mol)

isomer,enthalpy above the lowest of these (kJ/mol)
O=C(O)CC(=O)/C=C/[C@H](O)[N+](=O)[O-],0.0
O=C(O)CC(=O)/C=C\[C@H](O)[N+](=O)[O-],5.7